Calculated bond strengths (isolated molecules, 298.15 K, some bonds left out, machine-learned potential, ±0.02 eV)

CSC1CCCC1C(=O)O:

bond: radicals formed; bond dissociation enthalpy (eV)
C-S: [CH3] + O=C(O)C1CCCC1[S]; 3.224
C-S: C[S] + O=C(O)C1[CH]CCC1; 3.069
C-C: CSC1[CH]CCC1 + O=[C]O; 3.884
C-O: CSC1CCCC1[C]=O + [OH]; 4.722
C-H: [CH2]SC1CCCC1C(=O)O + [H]; 4.057
C-H: CS[C]1CCCC1C(=O)O + [H]; 3.925
C-H: CSC1[CH]CCC1C(=O)O + [H]; 4.219
C-H: CSC1C[CH]CC1C(=O)O + [H]; 4.239
C-H: CSC1CC[CH]C1C(=O)O + [H]; 4.250
C-H: CSC1CCC[C]1C(=O)O + [H]; 3.807
O-H: CSC1CCCC1C([O])=O + [H]; 4.742

NC(O)C(=O)OCC=O:

C-N: [NH2] + O=CCOC(=O)[CH]O; 3.265
C-O: N[CH]C(=O)OCC=O + [OH]; 3.423
C-C: N[CH]O + O=[C]OCC=O; 3.880
C-O: NC(O)[C]=O + [O]CC=O; 4.378
C-C: [CH2]OC(=O)C(N)O + [CH]=O; 3.507
N-H: [NH]C(O)C(=O)OCC=O + [H]; 4.451
C-H: N[C](O)C(=O)OCC=O + [H]; 3.393
O-H: NC([O])C(=O)OCC=O + [H]; 4.726
C-H: NC(O)C(=O)O[CH]C=O + [H]; 3.863
C-H: NC(O)C(=O)OC[C]=O + [H]; 3.884

N#CCNC1CCCCC1:

C-C: [C]#N + [CH2]NC1CCCCC1; 4.879
C-N: [CH2]C#N + [NH]C1CCCCC1; 3.280
C-N: N#CC[NH] + [CH]1CCCCC1; 3.761
C-H: N#C[CH]NC1CCCCC1 + [H]; 3.555
N-H: N#CC[N]C1CCCCC1 + [H]; 4.208
C-H: N#CCN[C]1CCCCC1 + [H]; 4.034
C-H: N#CCNC1[CH]CCCC1 + [H]; 4.316
C-H: N#CCNC1C[CH]CCC1 + [H]; 4.298
C-H: N#CCNC1CC[CH]CC1 + [H]; 4.304

C=CCC1CN1:

C-C: [CH]=C + [CH2]C1CN1; 4.234
C-C: [CH2]C=C + [CH]1CN1; 3.555
C-H: [CH]=CCC1CN1 + [H]; 4.814
C-H: C=[C]CC1CN1 + [H]; 4.694
C-H: C=C[CH]C1CN1 + [H]; 3.687
C-H: C=CC[C]1CN1 + [H]; 4.506
C-H: C=CCC1[CH]N1 + [H]; 4.545
N-H: C=CCC1C[N]1 + [H]; 4.106

O=CNC(=S)NCCO:

C-N: [CH]=O + [NH]C(=S)NCCO; 3.952
C-N: [NH]C=O + OCCN[C]=S; 4.365
C-N: O=CN[C]=S + [NH]CCO; 4.191
C-N: [NH]C(=S)NC=O + [CH2]CO; 3.662
C-C: [CH2]NC(=S)NC=O + [CH2]O; 3.456
C-O: [CH2]CNC(=S)NC=O + [OH]; 4.130
C-H: O=[C]NC(=S)NCCO + [H]; 4.140
N-H: O=C[N]C(=S)NCCO + [H]; 4.447
N-H: O=CNC(=S)[N]CCO + [H]; 4.482
C-H: O=CNC(=S)N[CH]CO + [H]; 4.012
C-H: O=CNC(=S)NC[CH]O + [H]; 4.172
O-H: [O]CCNC(=S)NC=O + [H]; 4.546

CCOC1CCC(B(O)O)C1:

C-C: [CH3] + [CH2]OC1CCC(B(O)O)C1; 3.804
C-O: [CH2]C + [O]C1CCC(B(O)O)C1; 3.761
C-O: CC[O] + OB(O)C1C[CH]CC1; 3.744
C-B: CCOC1C[CH]CC1 + O[B]O; 4.340
B-O: CCOC1CCC([B]O)C1 + [OH]; 6.401
C-H: [CH2]COC1CCC(B(O)O)C1 + [H]; 4.462
C-H: C[CH]OC1CCC(B(O)O)C1 + [H]; 4.120
C-H: CCO[C]1CCC(B(O)O)C1 + [H]; 4.257
C-H: CCOC1[CH]CC(B(O)O)C1 + [H]; 4.231
C-H: CCOC1C[CH]C(B(O)O)C1 + [H]; 4.142
C-H: CCOC1CC[C](B(O)O)C1 + [H]; 4.006
O-H: CCOC1CCC(B([O])O)C1 + [H]; 4.809
C-H: CCOC1[CH]C(B(O)O)CC1 + [H]; 4.220